Geometry, calculated (gas phase, Å, at the energy minimum)

21
C6H10O5
O -1.0717 0.0926 -1.5558
C 1.6693 -0.3321 1.8516
H 2.4051 -0.4168 2.6473
H 2.0098 0.3994 1.1221
C 0.3386 0.0862 2.4593
C -0.0425 0.3570 -2.4114
C 0.2037 -0.8170 -3.3045
O -1.7126 -0.5636 1.4020
H 0.4055 -1.6980 -2.6993
H -2.3776 0.9286 -0.2927
H -0.8906 -1.1936 3.1906
O -0.4615 1.0615 0.4564
H -1.2272 2.0901 -1.0797
H 1.0422 -0.6051 -3.9574
C -0.7365 0.1403 1.3984
O -0.0518 -0.8085 3.4699
H 0.4306 1.0921 2.8786
H 1.5692 -1.3043 1.3706
C -1.3660 1.1133 -0.6331
H -0.6897 -1.0192 -3.8918
O 0.5537 1.3970 -2.4210
SMILES: CC(=O)OCOC(=O)[C@H](C)O

29
C8H12BN3O4S
H 2.9235 -0.4567 1.0970
H -4.2382 -2.7061 1.5522
C -1.3828 -0.4193 0.7835
O -5.5153 -0.1449 2.8987
O -4.9479 -2.2644 2.0267
C -3.2989 -0.3796 1.7308
H 4.1194 -0.0164 -2.4726
C 3.1697 -0.2737 0.0541
H 1.8345 -1.4924 -1.1551
H 1.2644 0.5416 -2.6450
O -1.5395 0.8568 1.2006
C 2.5547 1.8263 -1.4987
B -4.6493 -0.9571 2.2413
C 2.1803 0.4453 -2.0615
H 3.0845 2.4171 -2.2433
H 3.2303 0.2867 -3.7976
C -2.7592 0.8634 1.7992
N 0.7679 0.0296 -0.1291
S 3.7458 1.4466 -0.1537
H -0.1279 -1.8490 -0.2254
H -6.3113 -0.6082 3.1667
H 0.9706 2.0461 -0.4515
C 1.9414 -0.4491 -0.8407
N -2.3801 -1.1973 1.0614
O 1.4555 2.5850 -1.0928
H -3.0903 1.7980 2.2114
N 3.2077 -0.1626 -2.8922
C -0.1651 -0.8039 0.0863
H 3.9557 -0.9617 -0.2507
SMILES: N[C@H]1[C@H](/N=C/c2nc(B(O)O)co2)CS[C@@H]1O

29
C8H12BN3O4S
H -3.2235 -1.4522 -0.5831
H 0.8796 -2.2052 -2.4274
H -0.1797 -1.2516 1.5243
H 1.5632 1.4994 1.9811
H -1.3499 -2.4665 0.9585
N -3.0790 0.2520 -1.7512
C -3.2146 0.2518 0.6935
N 1.6210 0.0096 0.0233
H -2.6870 1.1843 -1.7113
H -2.6865 -0.2203 -2.5553
C -1.2418 -0.7184 -0.3004
N -0.7070 -1.5753 -1.3447
B 3.3457 1.4704 1.2424
O 2.4289 1.8790 2.1560
H -2.8567 2.0030 1.4553
H -4.2975 0.2092 0.8049
O 4.6316 1.8995 1.3092
O -2.7742 1.5940 0.5915
H 4.6371 0.0683 -1.2817
C 3.6225 -0.0228 -0.9426
S -2.4614 -0.6445 2.0836
C -1.1498 -1.4010 1.0600
C 2.9291 0.4996 0.0998
H 4.7740 2.4961 2.0470
C 1.6016 -0.7503 -1.0265
H -0.7268 0.2430 -0.2587
O 2.8002 -0.8210 -1.6683
C -2.7326 -0.4767 -0.5495
C 0.5336 -1.5536 -1.6299
SMILES: N[C@H]1[C@H](/N=C\c2nc(B(O)O)co2)CS[C@H]1O

29
C8H12BN3O4S
H 3.2044 2.6477 1.9861
H 4.0935 3.1878 -0.5610
C 2.8886 -0.3149 0.7419
S 4.3533 0.6897 1.1411
H 2.9915 -0.7724 -0.2412
C -0.4202 -0.2786 0.5809
H -0.5349 -0.2240 1.6656
C -2.7570 -1.5132 -1.7596
H 2.7621 -1.1043 1.4788
C -3.4548 -1.7167 -0.6142
C 1.6979 0.6460 0.7515
C -1.5680 -0.8440 -0.1134
N -2.6558 -1.2708 0.4457
H -2.9607 -1.6974 -2.7976
B -4.8657 -2.3129 -0.3494
O -5.6219 -2.7265 -1.3983
N 2.5850 1.9271 -1.2305
H 3.1742 1.1226 -1.4129
H 1.4628 2.7545 0.2984
O -1.5533 -0.9584 -1.4602
H -4.6824 -2.0802 1.5523
C 2.2066 1.9664 0.1731
H 1.7625 1.8262 -1.8086
C 3.4566 2.3100 0.9841
O -5.3286 -2.4134 0.9233
H 1.3900 0.8200 1.7914
O 4.2288 3.2959 0.3924
H -6.4693 -3.0756 -1.1148
N 0.6149 0.1095 -0.0449
SMILES: N[C@H]1[C@@H](/N=C/c2nc(B(O)O)co2)CS[C@H]1O